## Conformers (calculated, gas phase, atoms numbered as in the SMILES, hydrogens last, machine-learned potential, ±0.1 kcal/mol)

### C#Cc1cscc1Cc1ccccc1

| conformer | shape | ΔE (kcal/mol) |
| --- | --- | --- |
| 1 | C6-C7-C8-C9 -1°; C7-C8-C9-C10 89° | 0.00 |
| 2 | C6-C7-C8-C9 -105°; C7-C8-C9-C10 -122° | 0.63 |
| 3 | C6-C7-C8-C9 -85°; C7-C8-C9-C10 -78° | 0.88 |
| 4 | C6-C7-C8-C9 89°; C7-C8-C9-C10 90° | 0.92 |
| 5 | C6-C7-C8-C9 -83°; C7-C8-C9-C10 122° | 0.93 |

### C#Cc1cscc1OC

| conformer | shape | ΔE (kcal/mol) |
| --- | --- | --- |
| 1 | C6-C7-O8-C9 0° | 0.00 |
| 2 | C6-C7-O8-C9 -111° | 2.52 |

### C=Cc1cscc1-c1ccccc1

| conformer | shape | ΔE (kcal/mol) |
| --- | --- | --- |
| 1 | C1-C2-C3-C4 30°; C6-C7-C8-C9 -135° | 0.00 |
| 2 | C1-C2-C3-C4 -158°; C6-C7-C8-C9 -120° | 1.02 |

### C=Cc1cscc1Br

| conformer | shape | ΔE (kcal/mol) |
| --- | --- | --- |
| 1 | C1-C2-C3-C4 0° | 0.00 |
| 2 | C1-C2-C3-C4 169° | 1.18 |

### C=Cc1cscc1C(=O)OC

| conformer | shape | ΔE (kcal/mol) |
| --- | --- | --- |
| 1 | C1-C2-C3-C4 30°; C6-C7-C8-O9 179°; C7-C8-O10-C11 180° | 0.00 |
| 2 | C1-C2-C3-C4 -35°; C6-C7-C8-O9 -4°; C7-C8-O10-C11 -180° | 0.92 |
| 3 | C1-C2-C3-C4 -176°; C6-C7-C8-O9 -162°; C7-C8-O10-C11 -177° | 2.78 |
| 4 | C1-C2-C3-C4 148°; C6-C7-C8-O9 -31°; C7-C8-O10-C11 -179° | 3.67 |

### C=Cc1cscc1C(C)C

| conformer | shape | ΔE (kcal/mol) |
| --- | --- | --- |
| 1 | C1-C2-C3-C4 28°; C6-C7-C8-C9 -107° | 0.00 |
| 2 | C1-C2-C3-C4 -26°; C6-C7-C8-C9 -99° | 0.33 |
| 3 | C1-C2-C3-C4 -35°; C6-C7-C8-C9 -111° | 1.57 |